**Enthalpies of isomers (calculated, isolated molecules, 298.15 K)**

C9H11ClO (±2 kJ/mol)

isomer: relative enthalpy (kJ/mol)
CC(=O)/C=C/C=C/C=C/CCl: 0
C#CC[C@@H](C=C)O/C=C/CCl: 196

C9H18N2 (±0.9 kJ/mol)

CN[C@@H]1CC[C@H]2NCCC[C@@H]12: 0
CN[C@@H]1CC[C@@H]2NCCC[C@H]21: 4
CN[C@@H]1CC[C@@H]2NCCC[C@@H]21: 5
CN[C@@H]1CC[C@H]2NCCC[C@H]12: 11

C9H13NO2 (±0.9 kJ/mol)

C=C[C@@H](O/C=C/C(N)=O)C(=C)C: 0
C=C[C@@H](O/C=C\C(N)=O)C(=C)C: 2

C15H23N5O3 (±1.4 kJ/mol)

CC[C@@]1([C@H](/C=N/O)Nc2cncc(C(N)=O)c2)COCC[C@@H]1N: 0
CC[C@@]1([C@@H](/C=N/O)Nc2cncc(C(N)=O)c2)COCC[C@@H]1N: 2
CC[C@@]1([C@@H](/C=N\O)Nc2cncc(C(N)=O)c2)COCC[C@@H]1N: 12
CC[C@@]1([C@H](/C=N/O)Nc2cncc(C(N)=O)c2)COCC[C@H]1N: 13

C5H7F3O2S (±0.9 kJ/mol)

CSCO/C=C\OC(F)(F)F: 0
CSCO/C=C/OC(F)(F)F: 3

C14H15NO2 (±1.1 kJ/mol)

CC(C)[C@@H](O)/C=C/C(=O)c1ccc(C#N)cc1: 0
CC(C)[C@@H](O)/C=C\C(=O)c1ccc(C#N)cc1: 0